Geometry and vibrations of C=C[C@H](C#CC)S/C=C/NC(C)=O, C10H13NOS, calculated (gas phase, Å, at the energy minimum):

Harmonic vibrations (cm^-1): 30, 39, 47, 61, 85, 91, 100, 110, 126, 146, 215, 254, 279, 305, 311, 354, 373, 398, 473, 491, 526, 565, 585, 615, 642, 762, 795, 816, 842, 942, 956, 980, 997, 1003, 1015, 1058, 1060, 1062, 1075, 1182, 1185, 1198, 1240, 1284, 1310, 1318, 1341, 1406, 1421, 1442, 1474, 1492, 1496, 1497, 1515, 1676, 1683, 1765, 2310, 3042, 3054, 3056, 3118, 3122, 3132, 3149, 3157, 3166, 3172, 3234, 3245, 3642
Zero-point energy: 130.2 kcal/mol
Entropy at 298.15 K (vibrations below 60 cm^-1 counted as 60): 537.8 J/(mol K)
Rotational constants (GHz): 0.946, 0.424, 0.366

26
C10H13NOS
C -2.629 0.329 -2.038
H -3.526 -1.531 -1.654
S -1.428 2.493 -0.844
C 1.514 -0.189 2.323
H -1.493 1.802 -3.078
H 0.664 -1.508 3.823
H -3.571 0.852 -2.151
H -2.110 1.107 1.070
H 2.073 -1.858 -2.010
C 0.004 1.130 0.967
C -2.607 -0.972 -1.758
C 2.181 -0.784 -1.871
N 0.259 0.302 2.052
H 2.907 -0.418 -2.595
H -0.511 -0.006 2.618
C -0.151 0.477 -2.155
C -1.225 1.477 0.567
H 2.372 -1.791 3.416
O 2.474 0.064 1.623
H -1.670 -1.500 -1.640
H 1.916 -0.398 4.395
C 1.609 -1.034 3.566
H 2.571 -0.601 -0.869
H 0.892 1.466 0.453
C 0.899 -0.107 -2.038
C -1.414 1.197 -2.172